# Conformers of C[C@@H]1CO[C@@H](C(=O)Oc2cnon2)C1, computed (gas phase, atoms numbered as in the SMILES, hydrogens last, from a machine-learned potential, ±0.4 kJ/mol)

conformer	shape	energy above the lowest (kJ/mol)
1	O4-C5-C6-O7 23°; C5-C6-O8-C9 -176°; C6-O8-C9-C10 -25°	0.00
2	O4-C5-C6-O7 23°; C5-C6-O8-C9 -176°; C6-O8-C9-C10 6°	0.81
3	O4-C5-C6-O7 19°; C5-C6-O8-C9 -175°; C6-O8-C9-C10 -29°	1.42
4	O4-C5-C6-O7 -141°; C5-C6-O8-C9 177°; C6-O8-C9-C10 26°	1.67
5	O4-C5-C6-O7 -147°; C5-C6-O8-C9 176°; C6-O8-C9-C10 35°	1.79